Computed conformers (gas phase, atoms numbered as in the SMILES, hydrogens last, ±0.1 kcal/mol)

C=C[C@H](O/C=C\C#N)c1ccc(OC)cc1

conformer	shape	energy above the lowest (kcal/mol)
1	C1-C2-C3-O4 2°; C2-C3-O4-C5 175°; C3-O4-C5-C6 180°; C2-C3-C9-C10 -115°; C11-C12-O13-C14 0°	0.00
2	C1-C2-C3-O4 3°; C2-C3-O4-C5 175°; C3-O4-C5-C6 177°; C2-C3-C9-C10 64°; C11-C12-O13-C14 2°	0.04
3	C1-C2-C3-O4 -124°; C2-C3-O4-C5 171°; C3-O4-C5-C6 167°; C2-C3-C9-C10 84°; C11-C12-O13-C14 1°	0.51
4	C1-C2-C3-O4 -123°; C2-C3-O4-C5 167°; C3-O4-C5-C6 -12°; C2-C3-C9-C10 -99°; C11-C12-O13-C14 1°	0.58
5	C1-C2-C3-O4 -123°; C2-C3-O4-C5 173°; C3-O4-C5-C6 172°; C2-C3-C9-C10 79°; C11-C12-O13-C14 -180°	0.64

C=C[C@H](O/C=C/C(=C)C)C(=O)O

conformer	shape	energy above the lowest (kcal/mol)
1	C1-C2-C3-O4 1°; C2-C3-O4-C5 170°; C3-O4-C5-C6 2°; C5-C6-C7-C8 -179°; C2-C3-C10-O11 -84°	0.00
2	C1-C2-C3-O4 -2°; C2-C3-O4-C5 86°; C3-O4-C5-C6 -10°; C5-C6-C7-C8 180°; C2-C3-C10-O11 -58°	0.22
3	C1-C2-C3-O4 -1°; C2-C3-O4-C5 81°; C3-O4-C5-C6 -174°; C5-C6-C7-C8 -179°; C2-C3-C10-O11 -58°	0.67
4	C1-C2-C3-O4 6°; C2-C3-O4-C5 83°; C3-O4-C5-C6 -7°; C5-C6-C7-C8 180°; C2-C3-C10-O11 116°	1.31
5	C1-C2-C3-O4 119°; C2-C3-O4-C5 168°; C3-O4-C5-C6 0°; C5-C6-C7-C8 180°; C2-C3-C10-O11 88°	1.35

C=C[C@H](O/C=C\C(=C)C)C(=O)O

conformer	shape	energy above the lowest (kcal/mol)
1	C1-C2-C3-O4 2°; C2-C3-O4-C5 163°; C3-O4-C5-C6 151°; C5-C6-C7-C8 177°; C2-C3-C10-O11 110°	0.00
2	C1-C2-C3-O4 2°; C2-C3-O4-C5 168°; C3-O4-C5-C6 178°; C5-C6-C7-C8 -178°; C2-C3-C10-O11 116°	0.16
3	C1-C2-C3-O4 -2°; C2-C3-O4-C5 156°; C3-O4-C5-C6 170°; C5-C6-C7-C8 -179°; C2-C3-C10-O11 -73°	0.63
4	C1-C2-C3-O4 -126°; C2-C3-O4-C5 68°; C3-O4-C5-C6 -178°; C5-C6-C7-C8 178°; C2-C3-C10-O11 -61°	0.65
5	C1-C2-C3-O4 -132°; C2-C3-O4-C5 172°; C3-O4-C5-C6 152°; C5-C6-C7-C8 178°; C2-C3-C10-O11 -105°	0.76

C=C[C@H](O/C=C/C(=C)C)C(=O)OC

conformer	shape	energy above the lowest (kcal/mol)
1	C1-C2-C3-O4 1°; C2-C3-O4-C5 171°; C3-O4-C5-C6 0°; C5-C6-C7-C8 -179°; C2-C3-C10-O11 -83°	0.00
2	C1-C2-C3-O4 -135°; C2-C3-O4-C5 174°; C3-O4-C5-C6 -1°; C5-C6-C7-C8 -179°; C2-C3-C10-O11 -97°	0.16
3	C1-C2-C3-O4 3°; C2-C3-O4-C5 170°; C3-O4-C5-C6 -1°; C5-C6-C7-C8 -180°; C2-C3-C10-O11 98°	0.40
4	C1-C2-C3-O4 2°; C2-C3-O4-C5 170°; C3-O4-C5-C6 -161°; C5-C6-C7-C8 180°; C2-C3-C10-O11 116°	1.68
5	C1-C2-C3-O4 0°; C2-C3-O4-C5 169°; C3-O4-C5-C6 175°; C5-C6-C7-C8 -179°; C2-C3-C10-O11 -74°	1.74

C=C[C@H](O/C=C/C(=C)C)C(F)F

conformer	shape	energy above the lowest (kcal/mol)
1	C1-C2-C3-O4 -1°; C2-C3-O4-C5 150°; C3-O4-C5-C6 173°; C5-C6-C7-C8 -179°; C2-C3-C10-F11 -58°	0.00
2	C1-C2-C3-O4 -138°; C2-C3-O4-C5 78°; C3-O4-C5-C6 -2°; C5-C6-C7-C8 180°; C2-C3-C10-F11 -175°	0.09
3	C1-C2-C3-O4 -124°; C2-C3-O4-C5 72°; C3-O4-C5-C6 -174°; C5-C6-C7-C8 -180°; C2-C3-C10-F11 -57°	0.71
4	C1-C2-C3-O4 -7°; C2-C3-O4-C5 157°; C3-O4-C5-C6 1°; C5-C6-C7-C8 -180°; C2-C3-C10-F11 -68°	0.76
5	C1-C2-C3-O4 -132°; C2-C3-O4-C5 159°; C3-O4-C5-C6 155°; C5-C6-C7-C8 180°; C2-C3-C10-F11 -70°	1.58

C=C[C@H](O/C=C\C(=C)C)C(F)F

conformer	shape	energy above the lowest (kcal/mol)
1	C1-C2-C3-O4 3°; C2-C3-O4-C5 82°; C3-O4-C5-C6 -174°; C5-C6-C7-C8 -178°; C2-C3-C10-F11 -54°	0.00
2	C1-C2-C3-O4 -1°; C2-C3-O4-C5 149°; C3-O4-C5-C6 172°; C5-C6-C7-C8 -177°; C2-C3-C10-F11 -176°	0.37
3	C1-C2-C3-O4 -125°; C2-C3-O4-C5 72°; C3-O4-C5-C6 166°; C5-C6-C7-C8 179°; C2-C3-C10-F11 -175°	0.99
4	C1-C2-C3-O4 -130°; C2-C3-O4-C5 160°; C3-O4-C5-C6 153°; C5-C6-C7-C8 178°; C2-C3-C10-F11 -68°	1.52
5	C1-C2-C3-O4 -125°; C2-C3-O4-C5 73°; C3-O4-C5-C6 -162°; C5-C6-C7-C8 -179°; C2-C3-C10-F11 -179°	1.79